Computed vibrations (isolated molecules, harmonic):

C=CCC[C@@H](C=C)C(N)=O, C8H13NO:

Frequencies (harmonic, cm-1): 36, 51, 73, 91, 115, 150, 236, 272, 285, 311, 339, 425, 452, 500, 548, 638, 645, 692, 734, 770, 852, 917, 931, 948, 958, 997, 1016, 1029, 1038, 1092, 1109, 1127, 1201, 1246, 1267, 1288, 1316, 1322, 1328, 1343, 1373, 1398, 1458, 1466, 1479, 1496, 1619, 1686, 1694, 1760, 3024, 3029, 3054, 3076, 3107, 3139, 3140, 3148, 3156, 3234, 3234, 3604, 3744
Zero-point energy: 124.1 kcal/mol
Entropy at 298.15 K (vibrations below 60 cm^-1 counted as 60): 447.5 J/(mol K)
Rotational constants (GHz): 1.882, 0.781, 0.604

COCC(=N)CO, C4H9NO2:

Frequencies (harmonic, cm-1): 64, 84, 114, 162, 230, 329, 366, 414, 424, 499, 692, 836, 909, 990, 1041, 1073, 1081, 1139, 1177, 1189, 1236, 1254, 1280, 1286, 1374, 1447, 1480, 1487, 1502, 1502, 1510, 1521, 1725, 2975, 3002, 3005, 3006, 3029, 3064, 3151, 3481, 3674
Zero-point energy: 85.5 kcal/mol
Entropy at 298.15 K (vibrations below 60 cm^-1 counted as 60): 374.2 J/(mol K)
Rotational constants (GHz): 8.717, 1.213, 1.087